Effects of one substituent (calculated, isolated molecules, 298.15 K, from a machine-learned potential, ±0.02 eV):

Bond dissociation enthalpy:

substituent: molecule, product, bond dissociation enthalpy (eV)
- amino: NCC(=O)SCC1CC1, NC[C]=O + [S]CC1CC1, 3.272
- H: CC(=O)SCC1CC1, C[C]=O + [S]CC1CC1, 3.290
- methyl: CCC(=O)SCC1CC1, CC[C]=O + [S]CC1CC1, 3.290
- methylthio: CSCC(=O)SCC1CC1, CSC[C]=O + [S]CC1CC1, 3.299
- methoxymethyl: COCCC(=O)SCC1CC1, COCC[C]=O + [S]CC1CC1, 3.315
- 2-furyl: O=C(Cc1ccco1)SCC1CC1, O=[C]Cc1ccco1 + [S]CC1CC1, 3.347

Hydrolysis of the C(=O)-N bond with O:

substituent: molecule, product, reaction enthalpy (eV)
- H: CC(=O)CNC(=O)CN, CC(=O)CN + NCC(=O)O, 0.329
- acetoxy: CC(=O)CNC(=O)C(N)OC(C)=O, CC(=O)CN + CC(=O)OC(N)C(=O)O, 0.331
- amino: CC(=O)CNC(=O)C(N)N, CC(=O)CN + NC(N)C(=O)O, 0.389
- phenyl: CC(=O)CNC(=O)C(N)c1ccccc1, CC(=O)CN + NC(C(=O)O)c1ccccc1, 0.402
- bromo: CC(=O)CNC(=O)C(N)Br, CC(=O)CN + NC(Br)C(=O)O, 0.403
- hydroxymethyl: CC(=O)CNC(=O)C(N)CO, CC(=O)CN + NC(CO)C(=O)O, 0.417
- nitro: CC(=O)CNC(=O)C(N)[N+](=O)[O-], CC(=O)CN + NC(C(=O)O)[N+](=O)[O-], 0.421
- cyano: CC(=O)CNC(=O)C(N)C#N, CC(=O)CN + N#CC(N)C(=O)O, 0.432

Proton affinity:

substituent: molecule, product, proton affinity (eV)
- dihydroxyboryl: O=CCC(CCO)B(O)O, OCCC(CC=[OH+])B(O)O, 8.504
- trifluoromethoxy: O=CCC(CCO)OC(F)(F)F, OCCC(CC=[OH+])OC(F)(F)F, 8.771
- methyl: CC(CC=O)CCO, CC(CC=[OH+])CCO, 9.031
- H: O=CCCCCO, OCCCCC=[OH+], 9.061
- methoxy: COC(CC=O)CCO, COC(CC=[OH+])CCO, 9.070
- dimethylphosphino: CP(C)C(CC=O)CCO, CP(C)C(CC=[OH+])CCO, 9.125
- cyclobutyl: O=CCC(CCO)C1CCC1, OCCC(CC=[OH+])C1CCC1, 9.211